Enthalpies of isomers (calculated, gas phase, 298.15 K)

**C4H8O3Si (±0.4 kcal/mol)**

isomer	ΔH relative to the lowest isomer listed (kcal/mol)
CC(=O)O[C@H]1O[C@H]1[SiH3]	39.0
O=C([SiH3])C(=O)CCO	35.3
O=C([SiH3])CC(=O)CO	32.7
O=C(O)C[C@H]1O[C@@H]1[SiH3]	32.7
CC(=O)C[SiH2]C(=O)O	0.0

**C9H17NOS (±0.2 kcal/mol)**

isomer	ΔH relative to the lowest isomer listed (kcal/mol)
CS[C@H]1C[C@@H](N(C)C)CCC1=O	1.9
CS[C@H]1C[C@H](N(C)C)CCC1=O	0.0

**C12H22F3N2O3PS (±0.3 kcal/mol)**

isomer	ΔH relative to the lowest isomer listed (kcal/mol)
CC[C@H]1C[C@@H](P(C)C)[C@](C=O)([C@@](N)(OC(F)(F)F)[C@H](N)O)S1	4.5
CC[C@H]1C[C@H](P(C)C)[C@](C=O)([C@](N)(OC(F)(F)F)[C@H](N)O)S1	3.7
CC[C@H]1C[C@@H](P(C)C)[C@](C=O)([C@](N)(OC(F)(F)F)[C@H](N)O)S1	1.8
CC[C@H]1C[C@H](P(C)C)[C@@](C=O)([C@](N)(OC(F)(F)F)[C@H](N)O)S1	0.0

**C17H26N2O (±0.9 kcal/mol)**

isomer	ΔH relative to the lowest isomer listed (kcal/mol)
c1ccc(C[C@H]2CCCCC[C@H]3OCCCN[C@H]23)nc1	28.2
O=C(N[C@H]1CC[C@H]2N[C@H]21)[C@@]12CC[C@@H]1C[C@H]1CCC[C@@H]1C2	27.5
CC(C)(C)c1ccnc(C[C@H]2CC[C@H]3NCC[C@H]3O2)c1	8.5
CC(C)(C)[C@H]1CCNCC[C@H]1C(=O)Nc1ccccc1	0.0

**C12H14 (±0.2 kcal/mol)**

isomer	ΔH relative to the lowest isomer listed (kcal/mol)
C=CC/C=C/C=C\C=C\C#CC	1.8
C=CC/C=C/C=C\C=C/C#CC	1.6
C=CC/C=C/C=C/C=C/C#CC	0.3
C=CC/C=C/C=C/C=C\C#CC	0.0

**C4H5NO4 (±0.19 kcal/mol)**

isomer	ΔH relative to the lowest isomer listed (kcal/mol)
CC(=O)O/C=C/ON=O	1.3
CC(=O)O/C=C\ON=O	0.0